# Acidities (calculated, gas phase, 298.15 K, machine-learned potential, ±2 kJ/mol)

## CCCc1nn[nH]n1

| ion formed | atom | deprotonation enthalpy (kJ/mol) |
| --- | --- | --- |
| CCCc1nn[n-]n1 | N | 1392.9 |

## CCN(C(=O)C(SC)SC1CCCO1)c1nc[nH]n1

| ion formed | atom | deprotonation enthalpy (kJ/mol) |
| --- | --- | --- |
| CCN(C(=O)C(SC)SC1CCCO1)c1nc[n-]n1 | N | 1382.7 |
| CCN(C(=O)[C-](SC)SC1CCCO1)c1nc[nH]n1 | C | 1482.1 |